## Enthalpies of homolysis (calculated, isolated molecules, 298.15 K, machine-learned potential, ±0.02 eV)

### C#CCC=CCC#N

| bond | radicals formed | enthalpy of homolysis (eV) |
| --- | --- | --- |
| C-C | [C]#C + [CH2]C=CCC#N | 4.810 |
| C-C | C#C[CH2] + [CH]=CCC#N | 3.961 |
| C-C | [CH]=CCC#C + [CH2]C#N | 4.139 |
| C-C | C#CCC=C[CH2] + [C]#N | 4.619 |
| C-H | [C]#CCC=CCC#N + [H] | 5.787 |
| C-H | C#C[CH]C=CCC#N + [H] | 3.444 |
| C-H | C#CC[C]=CCC#N + [H] | 4.816 |
| C-H | C#CCC=[C]CC#N + [H] | 4.847 |
| C-H | C#CCC=C[CH]C#N + [H] | 3.533 |

### C#CCC(=O)CCO

| bond | radicals formed | enthalpy of homolysis (eV) |
| --- | --- | --- |
| C-C | [C]#C + [CH2]C(=O)CCO | 5.113 |
| C-C | C#C[CH2] + O=[C]CCO | 3.147 |
| C-C | C#CC[C]=O + [CH2]CO | 3.795 |
| C-C | C#CCC([CH2])=O + [CH2]O | 3.587 |
| C-O | C#CCC(=O)C[CH2] + [OH] | 4.164 |
| C-H | [C]#CCC(=O)CCO + [H] | 5.800 |
| C-H | C#C[CH]C(=O)CCO + [H] | 3.633 |
| C-H | C#CCC(=O)[CH]CO + [H] | 4.048 |
| C-H | C#CCC(=O)C[CH]O + [H] | 4.154 |
| O-H | C#CCC(=O)CC[O] + [H] | 4.665 |

### OB(O)c1cnccn1

| bond | radicals formed | enthalpy of homolysis (eV) |
| --- | --- | --- |
| B-O | [OH] + O[B]c1cnccn1 | 6.276 |
| C-B | O[B]O + [c]1cnccn1 | 4.673 |
| O-H | [O]B(O)c1cnccn1 + [H] | 4.900 |
| C-H | OB(O)c1[c]nccn1 + [H] | 4.383 |
| C-H | OB(O)c1cn[c]cn1 + [H] | 4.327 |
| C-H | OB(O)c1cnc[c]n1 + [H] | 4.346 |

### CC(=O)Nc1cncs1

| bond | radicals formed | enthalpy of homolysis (eV) |
| --- | --- | --- |
| C-C | [CH3] + O=[C]Nc1cncs1 | 3.922 |
| C-N | C[C]=O + [NH]c1cncs1 | 3.324 |
| C-N | CC([NH])=O + [c]1cncs1 | 4.891 |
| C-H | [CH2]C(=O)Nc1cncs1 + [H] | 4.240 |
| N-H | CC(=O)[N]c1cncs1 + [H] | 3.771 |
| C-H | CC(=O)Nc1[c]ncs1 + [H] | 4.962 |
| C-H | CC(=O)Nc1cn[c]s1 + [H] | 4.804 |

### CN(C)C1C2CC21

| bond | radicals formed | enthalpy of homolysis (eV) |
| --- | --- | --- |
| C-N | [CH3] + C[N]C1C2CC21 | 3.381 |
| C-N | C[N]C + [CH]1C2CC12 | 3.599 |
| C-H | [CH2]N(C)C1C2CC21 + [H] | 4.009 |
| C-H | CN(C)[C]1C2CC12 + [H] | 4.221 |
| C-H | CN(C)C1[C]2CC21 + [H] | 4.977 |
| C-H | CN(C)C1C2[CH]C21 + [H] | 4.424 |

### C#CPC

| bond | radicals formed | enthalpy of homolysis (eV) |
| --- | --- | --- |
| C-P | [C]#C + C[PH] | 4.737 |
| C-P | C#C[PH] + [CH3] | 2.992 |
| C-H | [C]#CPC + [H] | 5.498 |
| P-H | C#C[P]C + [H] | 3.309 |
| C-H | C#CP[CH2] + [H] | 4.295 |

### C=C(C1CO1)N(C)C

| bond | radicals formed | enthalpy of homolysis (eV) |
| --- | --- | --- |
| C-C | C=[C]N(C)C + [CH]1CO1 | 4.462 |
| C-N | C=[C]C1CO1 + C[N]C | 4.051 |
| C-N | C=C([N]C)C1CO1 + [CH3] | 2.996 |
| C-H | [CH]=C(C1CO1)N(C)C + [H] | 4.911 |
| C-H | C=C([C]1CO1)N(C)C + [H] | 4.270 |
| C-H | C=C(C1[CH]O1)N(C)C + [H] | 4.506 |
| C-H | [CH2]N(C)C(=C)C1CO1 + [H] | 3.938 |

### CSCC(C)(C)C(C)=O

| bond | radicals formed | enthalpy of homolysis (eV) |
| --- | --- | --- |
| C-S | [CH3] + CC(=O)C(C)(C)C[S] | 3.172 |
| C-S | C[S] + [CH2]C(C)(C)C(C)=O | 3.163 |
| C-C | [CH2]SC + C[C](C)C(C)=O | 3.025 |
| C-C | CSC[C](C)C(C)=O + [CH3] | 3.305 |
| C-C | CSC[C](C)C + C[C]=O | 3.395 |
| C-C | CSCC(C)(C)[C]=O + [CH3] | 3.628 |
| C-H | [CH2]SCC(C)(C)C(C)=O + [H] | 4.086 |
| C-H | CS[CH]C(C)(C)C(C)=O + [H] | 4.011 |
| C-H | [CH2]C(C)(CSC)C(C)=O + [H] | 4.404 |
| C-H | [CH2]C(=O)C(C)(C)CSC + [H] | 4.154 |